Bond strengths, computed (gas phase, 298.15 K, ±0.5 kcal/mol)

**CC(F)c1ccncc1**

| bond | radicals formed | bond dissociation enthalpy (kcal/mol) |
| --- | --- | --- |
| C-C | methyl radical, [CH3] + F[CH]c1ccncc1 | 80.8 |
| C-F | C[CH]c1ccncc1 + fluorine atom, [F] | 102.1 |
| C-C | C[CH]F + [c]1ccncc1 | 102.3 |
| C-H | [CH2]C(F)c1ccncc1 + hydrogen atom, [H] | 103.7 |
| C-H | C[C](F)c1ccncc1 + hydrogen atom, [H] | 86.8 |
| C-H | CC(F)c1[c]cncc1 + hydrogen atom, [H] | 113.0 |
| C-H | CC(F)c1c[c]ncc1 + hydrogen atom, [H] | 107.4 |

**CCC(F)CCOC**

| bond | radicals formed | bond dissociation enthalpy (kcal/mol) |
| --- | --- | --- |
| C-C | methyl radical, [CH3] + [CH2]C(F)CCOC | 91.0 |
| C-C | ethyl radical, [CH2]C + COCC[CH]F | 91.9 |
| C-F | CC[CH]CCOC + fluorine atom, [F] | 116.1 |
| C-C | CC[CH]F + [CH2]COC | 93.0 |
| C-C | [CH2]C(F)CC + [CH2]OC | 88.4 |
| C-O | [CH2]CC(F)CC + methoxy radical, C[O] | 86.5 |
| C-O | CCC(F)CC[O] + methyl radical, [CH3] | 83.9 |
| C-H | [CH2]CC(F)CCOC + hydrogen atom, [H] | 101.7 |
| C-H | C[CH]C(F)CCOC + hydrogen atom, [H] | 99.7 |
| C-H | CC[C](F)CCOC + hydrogen atom, [H] | 98.9 |
| C-H | CCC(F)[CH]COC + hydrogen atom, [H] | 101.8 |
| C-H | CCC(F)C[CH]OC + hydrogen atom, [H] | 95.7 |
| C-H | [CH2]OCCC(F)CC + hydrogen atom, [H] | 96.3 |

**CCC(F)COC**

| bond | radicals formed | bond dissociation enthalpy (kcal/mol) |
| --- | --- | --- |
| C-C | methyl radical, [CH3] + [CH2]C(F)COC | 91.1 |
| C-C | ethyl radical, [CH2]C + COC[CH]F | 91.8 |
| C-F | CC[CH]COC + fluorine atom, [F] | 115.0 |
| C-C | CC[CH]F + [CH2]OC | 87.7 |
| C-O | [CH2]C(F)CC + methoxy radical, C[O] | 85.8 |
| C-O | CCC(F)C[O] + methyl radical, [CH3] | 83.7 |
| C-H | [CH2]CC(F)COC + hydrogen atom, [H] | 101.7 |
| C-H | C[CH]C(F)COC + hydrogen atom, [H] | 100.1 |
| C-H | CC[C](F)COC + hydrogen atom, [H] | 98.6 |
| C-H | CCC(F)[CH]OC + hydrogen atom, [H] | 94.7 |
| C-H | [CH2]OCC(F)CC + hydrogen atom, [H] | 96.7 |

**CCC(F)OC**

| bond | radicals formed | bond dissociation enthalpy (kcal/mol) |
| --- | --- | --- |
| C-C | methyl radical, [CH3] + [CH2]C(F)OC | 92.1 |
| C-C | ethyl radical, [CH2]C + CO[CH]F | 92.6 |
| C-F | CC[CH]OC + fluorine atom, [F] | 118.7 |
| C-O | CC[CH]F + methoxy radical, C[O] | 95.7 |
| C-O | CCC([O])F + methyl radical, [CH3] | 83.4 |
| C-H | [CH2]CC(F)OC + hydrogen atom, [H] | 101.7 |
| C-H | C[CH]C(F)OC + hydrogen atom, [H] | 100.6 |
| C-H | CC[C](F)OC + hydrogen atom, [H] | 98.6 |
| C-H | [CH2]OC(F)CC + hydrogen atom, [H] | 98.0 |

**CCCC(F)C(=O)O**

| bond | radicals formed | bond dissociation enthalpy (kcal/mol) |
| --- | --- | --- |
| C-C | methyl radical, [CH3] + [CH2]CC(F)C(=O)O | 90.2 |
| C-C | ethyl radical, [CH2]C + [CH2]C(F)C(=O)O | 90.7 |
| C-C | [CH2]CC + O=C(O)[CH]F | 85.4 |
| C-F | CCC[CH]C(=O)O + fluorine atom, [F] | 104.1 |
| C-C | CCC[CH]F + O=[C]O | 89.7 |
| C-O | CCCC(F)[C]=O + hydroxyl radical, [OH] | 108.2 |
| C-H | [CH2]CCC(F)C(=O)O + hydrogen atom, [H] | 101.5 |
| C-H | C[CH]CC(F)C(=O)O + hydrogen atom, [H] | 99.2 |
| C-H | CC[CH]C(F)C(=O)O + hydrogen atom, [H] | 100.5 |
| C-H | CCC[C](F)C(=O)O + hydrogen atom, [H] | 90.5 |
| O-H | CCCC(F)C([O])=O + hydrogen atom, [H] | 110.4 |

**CCCC(F)C(C)(C)C**

| bond | radicals formed | bond dissociation enthalpy (kcal/mol) |
| --- | --- | --- |
| C-C | methyl radical, [CH3] + [CH2]CC(F)C(C)(C)C | 89.7 |
| C-C | ethyl radical, [CH2]C + [CH2]C(F)C(C)(C)C | 89.1 |
| C-C | [CH2]CC + CC(C)(C)[CH]F | 90.8 |
| C-F | CCC[CH]C(C)(C)C + fluorine atom, [F] | 115.3 |
| C-C | CCC[CH]F + tert-butyl radical, C[C](C)C | 88.0 |
| C-C | CCCC(F)[C](C)C + methyl radical, [CH3] | 87.2 |
| C-H | [CH2]CCC(F)C(C)(C)C + hydrogen atom, [H] | 101.4 |
| C-H | C[CH]CC(F)C(C)(C)C + hydrogen atom, [H] | 99.0 |
| C-H | CC[CH]C(F)C(C)(C)C + hydrogen atom, [H] | 99.9 |
| C-H | CCC[C](F)C(C)(C)C + hydrogen atom, [H] | 98.4 |
| C-H | [CH2]C(C)(C)C(F)CCC + hydrogen atom, [H] | 102.1 |

**CCCC(F)C1CO1**

| bond | radicals formed | bond dissociation enthalpy (kcal/mol) |
| --- | --- | --- |
| C-C | methyl radical, [CH3] + [CH2]CC(F)C1CO1 | 90.0 |
| C-C | ethyl radical, [CH2]C + [CH2]C(F)C1CO1 | 90.4 |
| C-C | [CH2]CC + F[CH]C1CO1 | 90.5 |
| C-F | CCC[CH]C1CO1 + fluorine atom, [F] | 111.8 |
| C-C | CCC[CH]F + [CH]1CO1 | 96.8 |
| C-H | [CH2]CCC(F)C1CO1 + hydrogen atom, [H] | 101.4 |
| C-H | C[CH]CC(F)C1CO1 + hydrogen atom, [H] | 99.0 |
| C-H | CC[CH]C(F)C1CO1 + hydrogen atom, [H] | 100.5 |
| C-H | CCC[C](F)C1CO1 + hydrogen atom, [H] | 97.7 |
| C-H | CCCC(F)[C]1CO1 + hydrogen atom, [H] | 103.1 |
| C-H | CCCC(F)C1[CH]O1 + hydrogen atom, [H] | 103.9 |

**CN(C)C(F)CC(=O)O**

| bond | radicals formed | bond dissociation enthalpy (kcal/mol) |
| --- | --- | --- |
| C-N | methyl radical, [CH3] + C[N]C(F)CC(=O)O | 81.7 |
| C-N | C[N]C + O=C(O)C[CH]F | 87.8 |
| C-F | CN(C)[CH]CC(=O)O + fluorine atom, [F] | 112.0 |
| C-C | CN(C)[CH]F + [CH2]C(=O)O | 85.2 |
| C-C | [CH2]C(F)N(C)C + O=[C]O | 92.8 |
| C-O | CN(C)C(F)C[C]=O + hydroxyl radical, [OH] | 110.0 |
| C-H | [CH2]N(C)C(F)CC(=O)O + hydrogen atom, [H] | 94.6 |
| C-H | CN(C)[C](F)CC(=O)O + hydrogen atom, [H] | 97.8 |
| C-H | CN(C)C(F)[CH]C(=O)O + hydrogen atom, [H] | 97.0 |
| O-H | CN(C)C(F)CC([O])=O + hydrogen atom, [H] | 110.2 |